# Calculated isomers (gas phase, 298.15 K)

## C12H9N5 (±0.7 kcal/mol)

isomer,ΔH relative to the lowest isomer listed (kcal/mol)
c1cc2cnnc(Cc3ccnnc3)c2cn1,30.0
C(=N\c1cn[nH]n1)/c1ccc2ncccc2c1,3.8
c1ccc2c(Nc3cnccn3)nncc2c1,0.0

## C5H4F3NO3S (±0.2 kcal/mol)

isomer,ΔH relative to the lowest isomer listed (kcal/mol)
O=C1NC(=O)[C@H](OC(F)(F)F)[C@@H]1S,0.5
O=C1NC(=O)[C@@H](OC(F)(F)F)[C@@H]1S,0.0

## C10H19N3OSi (±0.2 kcal/mol)

isomer,ΔH relative to the lowest isomer listed (kcal/mol)
CCO/C=C/C[Si](C)(C)n1cnnc1C,2.5
CCO/C=C\C[Si](C)(C)n1cnnc1C,0.0

## C11H11FO (±0.2 kcal/mol)

isomer,ΔH relative to the lowest isomer listed (kcal/mol)
O/C=C/[C@@H]1C[C@H]1c1ccc(F)cc1,1.4
O/C=C/[C@@H]1C[C@@H]1c1ccc(F)cc1,0.9
O/C=C\[C@@H]1C[C@@H]1c1ccc(F)cc1,0.1
O/C=C\[C@@H]1C[C@H]1c1ccc(F)cc1,0.0

## C7H13BO4 (±0.2 kcal/mol)

isomer,ΔH relative to the lowest isomer listed (kcal/mol)
COC[C@@H]1CC[C@H](B(O)O)C1=O,0.5
COC[C@@H]1CC[C@@H](B(O)O)C1=O,0.0

## C6H8BrNO3 (±0.5 kcal/mol)

isomer,ΔH relative to the lowest isomer listed (kcal/mol)
C=C[C@@H](OC/C=C/Br)[N+](=O)[O-],119.3
O=C1CC[C@@H](Br)C[C@@H]1[N+](=O)[O-],74.6
O=C1CC[C@@H]([N+](=O)[O-])C[C@@H]1Br,73.8
CC(=O)C/C=N\OC(=O)CBr,55.3
C=C[C@@H](Br)OC(=O)CC(N)=O,13.4
COC[C@@H]1C(=O)NC(=O)[C@H]1Br,9.7
CC(=O)N/C(O)=C\C(=O)CBr,3.1
O=C1NC(=O)[C@@H](CCO)[C@@H]1Br,0.0

## C12H12O4 (±0.3 kcal/mol)

isomer,ΔH relative to the lowest isomer listed (kcal/mol)
COC(=O)[C@@H]1C[C@H](c2ccccc2)OC1=O,0.1
COC(=O)[C@@H]1C[C@@H](c2ccccc2)OC1=O,0.0

## C7H10ClNOS (±0.2 kcal/mol)

isomer,ΔH relative to the lowest isomer listed (kcal/mol)
C=C[C@@H](S/C=C/CCl)C(N)=O,0.8
C=C[C@@H](S/C=C\CCl)C(N)=O,0.0